## Computed electron affinities of radicals (gas phase, 298.15 K, ±0.5 kcal/mol)

radical                                    anion                                      electron affinity (kcal/mol)
CC(=N[O])N1CCCO1                           CC(=N[O-])N1CCCO1                          41.2
CNC(=O)[C](N)c1ccncc1                      CNC(=O)[C-](N)c1ccncc1                     43.7
CNC(=O)C([NH])c1ccncc1                     CNC(=O)C([NH-])c1ccncc1                    47.9
[O]CCCOC(=O)OCc1ccc(Cl)cc1                 O=C(OCCC[O-])OCc1ccc(Cl)cc1                49.9
[CH2]C(=O)c1cccnn1                         [CH2-]C(=O)c1cccnn1                        51.7
C#CCC([O])C=C                              C#CCC([O-])C=C                             55.5
O=C(NC1(F)CCCO1)c1nc(B(O)O)oc1[N]CB(O)O    O=C(NC1(F)CCCO1)c1nc(B(O)O)oc1[N-]CB(O)O   64.9
CCc1nc(C#Cc2nc([S])nnc2OCCNC)[nH]c1Br      CCc1nc(C#Cc2nc([S-])nnc2OCCNC)[nH]c1Br     71.3
C[N]C(=O)C(N)c1ccncc1                      C[N-]C(=O)C(N)c1ccncc1                     73.6
[C]#CCC(O)C=C                              [C-]#CCC(O)C=C                             76.6
O=C([N]C1(F)CCCO1)c1nc(B(O)O)oc1NCB(O)O    O=C([N-]C1(F)CCCO1)c1nc(B(O)O)oc1NCB(O)O   82.2
CCC1=C(Br)[N]C(C#Cc2nc(S)nnc2OCCNC)=N1     CCc1nc(C#Cc2nc(S)nnc2OCCNC)[n-]c1Br        83.7
[O]B(O)c1nc(C(=O)NC2(F)CCCO2)c(NCB(O)O)o1  O=C(NC1(F)CCCO1)c1nc(B([O-])O)oc1NCB(O)O   85.4
CCc1ncccc1C([O])=O                         CCc1ncccc1C(=O)[O-]                        87.1
CC(OCOC(=O)n1nc(C(F)(F)F)nc1Cl)SCB([O])O   CC(OCOC(=O)n1nc(C(F)(F)F)nc1Cl)SCB([O-])O  89.6